Electron affinities of radicals (computed, gas phase, 298.15 K, machine-learned potential, ±0.6 kcal/mol):

radical: anion, electron affinity (kcal/mol)
[NH]CNc1cccc(C(F)(F)F)c1: [NH-]CNc1cccc(C(F)(F)F)c1, 38.0
NC[N]c1cccc(C(F)(F)F)c1: NC[N-]c1cccc(C(F)(F)F)c1, 51.1